Distorted molecules: computed positions (pm) and forces (nN, ±0.014); atoms in the order of the SMILES, hydrogens last

## C[Si](C)(C)CSCC(F)F

Energy above the relaxed shape: 1917 zJ

atom,x (pm),y (pm),z (pm),Fx (nN),Fy (nN),Fz (nN)
C1,-252.4,178.5,-37.4,14.334,11.584,1.513
Si2,-55.2,117.2,-84.3,-4.397,-3.706,-1.143
C3,-54.9,57.0,-280.1,10.095,10.621,4.381
C4,79.8,236.2,-62.6,-14.089,6.560,-1.685
C5,-38.8,-44.1,39.8,-1.469,-10.983,-34.769
S6,130.8,-110.2,27.9,0.738,2.789,-5.374
C7,116.5,-267.3,98.2,31.439,23.644,9.729
C8,172.3,-221.3,252.4,-15.185,-3.614,-2.331
F9,46.8,-155.8,312.4,3.065,-0.237,-1.637
F10,164.1,-335.0,314.3,2.852,-3.039,3.211
H11,-248.6,227.5,62.0,-0.967,-1.379,-0.854
H12,-261.1,260.1,-112.1,-0.296,-0.172,0.676
H13,-312.1,112.7,-63.9,-9.118,-10.203,-2.438
H14,-68.4,147.1,-338.3,-0.454,-1.272,-0.949
H15,35.3,-4.5,-280.4,1.776,1.844,-1.331
H16,-105.9,-16.3,-259.6,-12.004,-11.166,0.764
H17,85.3,266.6,32.4,-0.458,2.095,6.474
H18,165.1,205.7,-74.7,14.409,-5.577,-3.861
H19,55.9,331.8,-117.5,0.744,-1.789,0.208
H20,-106.2,-128.6,16.6,0.004,1.481,0.695
H21,-29.0,-15.3,114.9,1.063,12.351,33.626
H22,43.0,-298.8,92.8,-34.377,-15.539,-1.029
H23,197.0,-316.2,83.8,7.900,-6.623,-3.952
H24,240.2,-151.9,282.4,4.398,2.331,0.077

## O=C[C@H](/C=C/C1CC1)c1ccc(F)cc1

Energy above the relaxed shape: 113 zJ

atom,x (pm),y (pm),z (pm),Fx (nN),Fy (nN),Fz (nN)
O1,248.8,195.5,43.0,-0.061,-0.057,-0.022
C2,180.1,102.3,9.2,0.096,0.027,0.026
C3,34.7,113.3,-31.7,-0.009,-0.091,0.018
C4,-53.2,39.7,66.0,-0.024,-0.025,0.094
C5,-18.5,6.9,190.8,0.010,0.048,-0.059
C6,-106.8,-62.7,285.6,-0.029,-0.014,-0.033
C7,-98.9,-27.2,432.1,-0.037,-0.050,-0.012
C8,-45.9,-159.0,384.6,-0.001,0.025,0.023
C9,22.2,59.2,-172.6,-0.039,-0.320,-0.604
C10,27.1,146.2,-281.5,-0.002,-0.002,0.011
C11,20.6,98.3,-411.8,-0.030,-0.533,0.427
C12,10.1,-38.4,-431.2,-0.266,-4.090,1.511
F13,3.8,-85.6,-556.7,0.010,0.409,-0.592
C14,4.8,-140.5,-328.2,1.416,18.128,3.381
C15,11.9,-77.9,-196.2,-0.289,-3.171,-2.540
H16,221.1,-0.4,5.0,-0.016,0.032,0.002
H17,9.5,219.5,-32.2,-0.002,-0.013,-0.025
H18,-152.3,13.8,30.0,0.005,-0.004,-0.012
H19,80.1,33.0,228.4,-0.007,-0.010,-0.001
H20,-204.8,-88.3,247.5,0.023,0.007,0.012
H21,-191.2,-26.4,487.9,0.026,0.005,-0.001
H22,-27.6,48.8,460.3,0.021,0.018,0.009
H23,61.2,-171.8,381.0,0.002,-0.004,0.000
H24,-101.8,-248.1,408.5,-0.003,-0.001,0.002
H25,35.8,252.6,-264.3,0.007,0.042,0.001
H26,23.3,164.4,-497.0,-0.004,-0.100,-0.041
H27,-2.5,-233.6,-345.8,-0.814,-10.432,-1.917
H28,7.6,-146.4,-112.6,0.019,0.172,0.344

## O=C(CS)NCC(F)F

Energy above the relaxed shape: 619 zJ

atom,x (pm),y (pm),z (pm),Fx (nN),Fy (nN),Fz (nN)
O1,-24.6,-151.6,115.9,-1.024,3.364,-9.235
C2,-33.3,-93.2,-31.1,-2.668,-13.883,24.013
C3,-129.1,-166.0,-97.2,-3.277,-1.399,-5.404
S4,-173.9,-64.9,-240.4,-1.127,0.242,-2.107
N5,48.8,-7.2,-41.8,6.186,10.123,-7.144
C6,144.0,55.0,46.7,0.375,-0.577,1.056
C7,78.1,159.3,133.9,-0.466,0.067,0.362
F8,171.7,215.5,214.3,0.011,-0.219,-0.296
F9,27.3,258.5,55.7,0.023,-0.005,-0.126
H10,-217.7,-196.6,-42.2,0.698,0.497,0.636
H11,-83.6,-256.1,-138.2,0.037,-0.075,-0.054
H12,-246.1,25.6,-173.4,0.002,-0.020,0.101
H13,28.9,33.2,-131.7,1.649,2.182,-1.332
H14,187.7,-20.9,111.2,-0.266,-0.126,-0.103
H15,222.2,103.3,-11.4,-0.227,-0.041,-0.285
H16,-2.4,119.8,195.5,0.072,-0.128,-0.079

## C=C(C)COCOCF

Energy above the relaxed shape: 95 zJ

atom,x (pm),y (pm),z (pm),Fx (nN),Fy (nN),Fz (nN)
C1,179.9,-71.6,157.3,0.153,-0.130,-0.296
C2,47.1,-60.8,150.0,0.545,0.816,2.160
C3,-29.9,-4.7,272.4,-9.365,-3.903,-12.196
C4,-26.1,-102.2,25.5,-0.377,0.227,0.529
O5,-103.5,4.6,-29.6,-0.031,-0.013,-0.016
C6,-25.5,105.3,-85.9,0.004,0.059,-0.020
O7,38.4,63.2,-205.2,-0.032,0.003,0.017
C8,-49.0,46.1,-310.3,0.057,0.042,-0.024
F9,-88.9,169.0,-359.8,-0.004,-0.031,0.017
H10,237.7,-108.7,73.8,0.084,-0.022,-0.029
H11,233.6,-44.5,247.2,0.023,-0.019,-0.038
H12,-109.8,-83.0,293.9,1.695,1.418,0.509
H13,-94.0,79.1,229.5,1.480,-0.967,1.441
H14,23.8,19.8,347.6,5.746,2.545,7.873
H15,-98.8,-180.0,48.6,-0.015,-0.008,-0.033
H16,43.8,-140.3,-49.1,0.055,0.030,0.103
H17,-92.7,188.4,-106.2,0.014,-0.018,-0.004
H18,55.6,135.6,-19.9,0.002,-0.011,0.004
H19,4.7,-5.5,-389.2,-0.010,-0.008,-0.004
H20,-139.3,-6.6,-279.9,-0.029,-0.009,0.007